## Conformers, computed (gas phase, atoms numbered as in the SMILES, hydrogens last, machine-learned potential, ±0.4 kJ/mol)

### COCn1cc(/C(=N\O)OC(=O)C2CCCC2)nn1

conformer: shape | ΔE (kJ/mol)
1: C1-O2-C3-N4 68°; O2-C3-N4-C5 69°; C5-C6-C7-N8 -4°; C7-N8-O9-H26 -179°; C6-C7-O10-C11 -74° | 0.00
2: C1-O2-C3-N4 69°; O2-C3-N4-C5 -93°; C5-C6-C7-N8 -6°; C7-N8-O9-H26 -179°; C6-C7-O10-C11 -71° | 1.95
3: C1-O2-C3-N4 68°; O2-C3-N4-C5 -94°; C5-C6-C7-N8 -7°; C7-N8-O9-H26 -179°; C6-C7-O10-C11 -72° | 2.20
4: C1-O2-C3-N4 68°; O2-C3-N4-C5 -95°; C5-C6-C7-N8 -6°; C7-N8-O9-H26 -179°; C6-C7-O10-C11 -74° | 5.01
5: C1-O2-C3-N4 66°; O2-C3-N4-C5 -96°; C5-C6-C7-N8 -6°; C7-N8-O9-H26 -179°; C6-C7-O10-C11 -74° | 6.25

### NC(=O)[C@H]1NCOC[C@H]1CO

1: H12-N1-C2-O3 177°; N1-C2-C4-N5 26°; C8-C9-C10-O11 155°; C9-C10-O11-H23 51°; C2 on C4 equatorial; C10 on C9 axial; hydrogen bond O11-H···O3 2.10 Å | 0.00
2: H12-N1-C2-O3 -8°; N1-C2-C4-N5 19°; C8-C9-C10-O11 -61°; C9-C10-O11-H23 -177°; C2 on C4 equatorial; C10 on C9 axial | 10.75
3: H12-N1-C2-O3 11°; N1-C2-C4-N5 -26°; C8-C9-C10-O11 68°; C9-C10-O11-H23 -36°; C2 on C4 equatorial; C10 on C9 axial; hydrogen bond O11-H···O7 2.15 Å | 17.04
4: H12-N1-C2-O3 15°; N1-C2-C4-N5 -4°; C8-C9-C10-O11 179°; C9-C10-O11-H23 47°; C2 on C4 equatorial; C10 on C9 axial | 21.10

### CC(=O)c1cc(S(N)(=O)=O)ccc1CN

1: C1-C2-C4-C5 -23°; C5-C6-S7-N8 -94°; C6-S7-N8-H20 -117°; C12-C13-C14-N15 -98°; C13-C14-N15-H26 -66°; hydrogen bond N15-H···O3 2.24 Å | 0.00
2: C1-C2-C4-C5 25°; C5-C6-S7-N8 100°; C6-S7-N8-H20 122°; C12-C13-C14-N15 94°; C13-C14-N15-H26 -168°; hydrogen bond N15-H···O3 2.27 Å | 2.10
3: C1-C2-C4-C5 -24°; C5-C6-S7-N8 97°; C6-S7-N8-H20 -113°; C12-C13-C14-N15 -91°; C13-C14-N15-H26 169°; hydrogen bond N15-H···O3 2.28 Å | 3.28
4: C1-C2-C4-C5 -18°; C5-C6-S7-N8 -95°; C6-S7-N8-H20 114°; C12-C13-C14-N15 10°; C13-C14-N15-H26 -168° | 3.31

### OC/C=C/[C@H](O)C(F)(F)F

1: H11-O1-C2-C3 60°; O1-C2-C3-C4 -123°; C3-C4-C5-O6 -129°; C4-C5-O6-H17 -179°; C4-C5-C7-F8 55° | 0.00
2: H11-O1-C2-C3 60°; O1-C2-C3-C4 -119°; C3-C4-C5-O6 -7°; C4-C5-O6-H17 -59°; C4-C5-C7-F8 -53° | 0.03
3: H11-O1-C2-C3 -66°; O1-C2-C3-C4 -4°; C3-C4-C5-O6 -127°; C4-C5-O6-H17 -178°; C4-C5-C7-F8 -66° | 0.71
4: H11-O1-C2-C3 -67°; O1-C2-C3-C4 -6°; C3-C4-C5-O6 -119°; C4-C5-O6-H17 -56°; C4-C5-C7-F8 64° | 2.99
5: H11-O1-C2-C3 -169°; O1-C2-C3-C4 -125°; C3-C4-C5-O6 -10°; C4-C5-O6-H17 -55°; C4-C5-C7-F8 -54° | 3.77

### OC/C=C\[C@H](O)C(F)(F)F

1: H11-O1-C2-C3 51°; O1-C2-C3-C4 41°; C3-C4-C5-O6 18°; C4-C5-O6-H17 -54°; C4-C5-C7-F8 66°; hydrogen bond O6-H···O1 1.77 Å | 0.00
2: H11-O1-C2-C3 62°; O1-C2-C3-C4 -9°; C3-C4-C5-O6 -59°; C4-C5-O6-H17 -50°; C4-C5-C7-F8 63°; hydrogen bond O1-H···O6 1.97 Å | 4.45
3: H11-O1-C2-C3 -67°; O1-C2-C3-C4 -10°; C3-C4-C5-O6 -142°; C4-C5-O6-H17 174°; C4-C5-C7-F8 -67° | 7.99
4: H11-O1-C2-C3 63°; O1-C2-C3-C4 66°; C3-C4-C5-O6 -76°; C4-C5-O6-H17 59°; C4-C5-C7-F8 -177°; hydrogen bond O6-H···O1 1.94 Å | 8.37
5: H11-O1-C2-C3 -60°; O1-C2-C3-C4 -55°; C3-C4-C5-O6 44°; C4-C5-O6-H17 -34°; C4-C5-C7-F8 67°; hydrogen bond O6-H···O1 1.77 Å | 10.31

### N#C[C@]12CCC[C@H]1C[C@@](F)(/N=C\c1ccccc1C(F)F)C2

1: C8-C9-N11-C12 -100°; N11-C12-C13-C14 88°; C17-C18-C19-F20 9° | 0.00
2: C8-C9-N11-C12 -132°; N11-C12-C13-C14 -97°; C17-C18-C19-F20 -123° | 0.46
3: C8-C9-N11-C12 -124°; N11-C12-C13-C14 -107°; C17-C18-C19-F20 -129° | 1.77
4: C8-C9-N11-C12 -116°; N11-C12-C13-C14 58°; C17-C18-C19-F20 2° | 5.64